# Conformers (computed, isolated molecules, atoms numbered as in the SMILES, hydrogens last, from a machine-learned potential, ±0.1 kcal/mol)

## CS[C@@H]1CCC=C1C(F)F

conformer  shape                               relative energy (kcal/mol)
1          C1-S2-C3-C4 55°; C6-C7-C8-F9 123°   0.00
2          C1-S2-C3-C4 -80°; C6-C7-C8-F9 8°    0.52
3          C1-S2-C3-C4 -151°; C6-C7-C8-F9 0°   1.26
4          C1-S2-C3-C4 62°; C6-C7-C8-F9 138°   1.70
5          C1-S2-C3-C4 -75°; C6-C7-C8-F9 126°  2.02

## CS[C@@H]1CCC=C1CF

conformer  shape                                relative energy (kcal/mol)
1          C1-S2-C3-C4 56°; C6-C7-C8-F9 123°    0.00
2          C1-S2-C3-C4 -80°; C6-C7-C8-F9 124°   0.44
3          C1-S2-C3-C4 -150°; C6-C7-C8-F9 133°  1.58
4          C1-S2-C3-C4 -68°; C6-C7-C8-F9 3°     1.90
5          C1-S2-C3-C4 63°; C6-C7-C8-F9 -83°    1.92